Proton affinities of C#Cc1cccc(NCC(N)=O)c1 (computed, gas phase, 298.15 K, ±2 kJ/mol)

ion formed: atom | proton affinity (kJ/mol)
C#Cc1cccc([NH2+]CC(N)=O)c1: N | 918.5
C#Cc1cccc(NCC(N)=[OH+])c1: O | 894.5